Bond dissociation enthalpy by substituent, computed (gas phase, 298.15 K, ±0.5 kcal/mol)

{"substituent": "dimethylamino", "molecule": "CN(C)c1cncc([N+](=O)[O-])c1", "product": "CN(C)c1[c]ncc([N+](=O)[O-])c1 + [H]", "bond_dissociation_enthalpy_kcal_per_mol": 105.2}
{"substituent": "carbamoyl", "molecule": "NC(=O)c1cncc([N+](=O)[O-])c1", "product": "NC(=O)c1[c]ncc([N+](=O)[O-])c1 + [H]", "bond_dissociation_enthalpy_kcal_per_mol": 105.8}
{"substituent": "tert-butyl", "molecule": "CC(C)(C)c1cncc([N+](=O)[O-])c1", "product": "CC(C)(C)c1[c]ncc([N+](=O)[O-])c1 + [H]", "bond_dissociation_enthalpy_kcal_per_mol": 106.4}
{"substituent": "acetamido", "molecule": "CC(=O)Nc1cncc([N+](=O)[O-])c1", "product": "CC(=O)Nc1[c]ncc([N+](=O)[O-])c1 + [H]", "bond_dissociation_enthalpy_kcal_per_mol": 106.7}
{"substituent": "hydroxy", "molecule": "O=[N+]([O-])c1cncc(O)c1", "product": "O=[N+]([O-])c1cn[c]c(O)c1 + [H]", "bond_dissociation_enthalpy_kcal_per_mol": 107.0}
{"substituent": "methoxy", "molecule": "COc1cncc([N+](=O)[O-])c1", "product": "COc1[c]ncc([N+](=O)[O-])c1 + [H]", "bond_dissociation_enthalpy_kcal_per_mol": 107.0}
{"substituent": "amino", "molecule": "Nc1cncc([N+](=O)[O-])c1", "product": "Nc1[c]ncc([N+](=O)[O-])c1 + [H]", "bond_dissociation_enthalpy_kcal_per_mol": 107.2}
{"substituent": "cyclopropyl", "molecule": "O=[N+]([O-])c1cncc(C2CC2)c1", "product": "O=[N+]([O-])c1cn[c]c(C2CC2)c1 + [H]", "bond_dissociation_enthalpy_kcal_per_mol": 107.2}
{"substituent": "vinyl", "molecule": "C=Cc1cncc([N+](=O)[O-])c1", "product": "C=Cc1[c]ncc([N+](=O)[O-])c1 + [H]", "bond_dissociation_enthalpy_kcal_per_mol": 107.3}
{"substituent": "acetyl", "molecule": "CC(=O)c1cncc([N+](=O)[O-])c1", "product": "CC(=O)c1[c]ncc([N+](=O)[O-])c1 + [H]", "bond_dissociation_enthalpy_kcal_per_mol": 107.3}
{"substituent": "hydroxymethyl", "molecule": "O=[N+]([O-])c1cncc(CO)c1", "product": "O=[N+]([O-])c1cn[c]c(CO)c1 + [H]", "bond_dissociation_enthalpy_kcal_per_mol": 107.4}
{"substituent": "ethyl", "molecule": "CCc1cncc([N+](=O)[O-])c1", "product": "CCc1[c]ncc([N+](=O)[O-])c1 + [H]", "bond_dissociation_enthalpy_kcal_per_mol": 107.8}
{"substituent": "methyl", "molecule": "Cc1cncc([N+](=O)[O-])c1", "product": "Cc1[c]ncc([N+](=O)[O-])c1 + [H]", "bond_dissociation_enthalpy_kcal_per_mol": 107.9}
{"substituent": "mercapto", "molecule": "O=[N+]([O-])c1cncc(S)c1", "product": "O=[N+]([O-])c1cn[c]c(S)c1 + [H]", "bond_dissociation_enthalpy_kcal_per_mol": 107.9}
{"substituent": "benzyl", "molecule": "O=[N+]([O-])c1cncc(Cc2ccccc2)c1", "product": "O=[N+]([O-])c1cn[c]c(Cc2ccccc2)c1 + [H]", "bond_dissociation_enthalpy_kcal_per_mol": 108.0}
{"substituent": "H", "molecule": "3-nitropyridine (O=[N+]([O-])c1cccnc1)", "product": "O=[N+]([O-])c1cc[c]nc1 + [H]", "bond_dissociation_enthalpy_kcal_per_mol": 108.4}
{"substituent": "formyl", "molecule": "O=Cc1cncc([N+](=O)[O-])c1", "product": "O=Cc1[c]ncc([N+](=O)[O-])c1 + [H]", "bond_dissociation_enthalpy_kcal_per_mol": 108.4}
{"substituent": "fluoro", "molecule": "O=[N+]([O-])c1cncc(F)c1", "product": "O=[N+]([O-])c1cn[c]c(F)c1 + [H]", "bond_dissociation_enthalpy_kcal_per_mol": 109.2}
{"substituent": "cyano", "molecule": "N#Cc1cncc([N+](=O)[O-])c1", "product": "N#Cc1[c]ncc([N+](=O)[O-])c1 + [H]", "bond_dissociation_enthalpy_kcal_per_mol": 109.7}
{"substituent": "nitro", "molecule": "O=[N+]([O-])c1cncc([N+](=O)[O-])c1", "product": "O=[N+]([O-])c1[c]ncc([N+](=O)[O-])c1 + [H]", "bond_dissociation_enthalpy_kcal_per_mol": 110.4}

{"substituent": "dimethylamino", "molecule": "CN(C)CC(N)CF", "product": "CN(C)CC([NH])CF + [H]", "bond_dissociation_enthalpy_kcal_per_mol": 100.7}
{"substituent": "amino", "molecule": "NCC(N)CF", "product": "[NH]C(CN)CF + [H]", "bond_dissociation_enthalpy_kcal_per_mol": 100.8}
{"substituent": "tert-butyl", "molecule": "CC(C)(C)CC(N)CF", "product": "CC(C)(C)CC([NH])CF + [H]", "bond_dissociation_enthalpy_kcal_per_mol": 100.8}
{"substituent": "ethyl", "molecule": "CCCC(N)CF", "product": "CCCC([NH])CF + [H]", "bond_dissociation_enthalpy_kcal_per_mol": 101.0}
{"substituent": "methylsulfonyl", "molecule": "CS(=O)(=O)CC(N)CF", "product": "CS(=O)(=O)CC([NH])CF + [H]", "bond_dissociation_enthalpy_kcal_per_mol": 101.2}
{"substituent": "phenyl", "molecule": "NC(CF)Cc1ccccc1", "product": "[NH]C(CF)Cc1ccccc1 + [H]", "bond_dissociation_enthalpy_kcal_per_mol": 101.4}
{"substituent": "H", "molecule": "CC(N)CF", "product": "CC([NH])CF + [H]", "bond_dissociation_enthalpy_kcal_per_mol": 101.4}
{"substituent": "vinyl", "molecule": "C=CCC(N)CF", "product": "C=CCC([NH])CF + [H]", "bond_dissociation_enthalpy_kcal_per_mol": 101.4}
{"substituent": "ethynyl", "molecule": "C#CCC(N)CF", "product": "C#CCC([NH])CF + [H]", "bond_dissociation_enthalpy_kcal_per_mol": 101.5}
{"substituent": "chloro", "molecule": "NC(CF)CCl", "product": "[NH]C(CF)CCl + [H]", "bond_dissociation_enthalpy_kcal_per_mol": 101.6}
{"substituent": "methoxycarbonyl", "molecule": "COC(=O)CC(N)CF", "product": "COC(=O)CC([NH])CF + [H]", "bond_dissociation_enthalpy_kcal_per_mol": 101.6}
{"substituent": "hydroxymethyl", "molecule": "NC(CF)CCO", "product": "[NH]C(CF)CCO + [H]", "bond_dissociation_enthalpy_kcal_per_mol": 101.7}
{"substituent": "bromo", "molecule": "NC(CF)CBr", "product": "[NH]C(CF)CBr + [H]", "bond_dissociation_enthalpy_kcal_per_mol": 101.7}
{"substituent": "carboxy", "molecule": "NC(CF)CC(=O)O", "product": "[NH]C(CF)CC(=O)O + [H]", "bond_dissociation_enthalpy_kcal_per_mol": 101.7}
{"substituent": "cyclopropyl", "molecule": "NC(CF)CC1CC1", "product": "[NH]C(CF)CC1CC1 + [H]", "bond_dissociation_enthalpy_kcal_per_mol": 101.7}
{"substituent": "trifluoromethyl", "molecule": "NC(CF)CC(F)(F)F", "product": "[NH]C(CF)CC(F)(F)F + [H]", "bond_dissociation_enthalpy_kcal_per_mol": 101.7}
{"substituent": "cyano", "molecule": "N#CCC(N)CF", "product": "N#CCC([NH])CF + [H]", "bond_dissociation_enthalpy_kcal_per_mol": 101.8}
{"substituent": "acetoxy", "molecule": "CC(=O)OCC(N)CF", "product": "CC(=O)OCC([NH])CF + [H]", "bond_dissociation_enthalpy_kcal_per_mol": 101.8}
{"substituent": "acetyl", "molecule": "CC(=O)CC(N)CF", "product": "CC(=O)CC([NH])CF + [H]", "bond_dissociation_enthalpy_kcal_per_mol": 102.7}
{"substituent": "hydroxy", "molecule": "NC(CO)CF", "product": "[NH]C(CO)CF + [H]", "bond_dissociation_enthalpy_kcal_per_mol": 102.8}

{"substituent": "fluoro", "molecule": "CC(C)COCF", "product": "[CH2]C(C)C + [O]CF", "bond_dissociation_enthalpy_kcal_per_mol": 84.9}
{"substituent": "hydroxy", "molecule": "CC(C)COCO", "product": "[CH2]C(C)C + [O]CO", "bond_dissociation_enthalpy_kcal_per_mol": 85.4}
{"substituent": "methylthio", "molecule": "CSCOCC(C)C", "product": "CSC[O] + [CH2]C(C)C", "bond_dissociation_enthalpy_kcal_per_mol": 85.8}
{"substituent": "tert-butyl", "molecule": "CC(C)COCC(C)(C)C", "product": "[CH2]C(C)C + CC(C)(C)C[O]", "bond_dissociation_enthalpy_kcal_per_mol": 86.0}
{"substituent": "H", "molecule": "COCC(C)C", "product": "C[O] + [CH2]C(C)C", "bond_dissociation_enthalpy_kcal_per_mol": 86.3}
{"substituent": "carbamoyl", "molecule": "CC(C)COCC(N)=O", "product": "[CH2]C(C)C + NC(=O)C[O]", "bond_dissociation_enthalpy_kcal_per_mol": 86.5}
{"substituent": "propargyl", "molecule": "C#CCCOCC(C)C", "product": "C#CCC[O] + [CH2]C(C)C", "bond_dissociation_enthalpy_kcal_per_mol": 86.6}
{"substituent": "mercapto", "molecule": "CC(C)COCS", "product": "[CH2]C(C)C + [O]CS", "bond_dissociation_enthalpy_kcal_per_mol": 86.7}
{"substituent": "vinyl", "molecule": "C=CCOCC(C)C", "product": "C=CC[O] + [CH2]C(C)C", "bond_dissociation_enthalpy_kcal_per_mol": 86.8}
{"substituent": "benzyl", "molecule": "CC(C)COCCc1ccccc1", "product": "[CH2]C(C)C + [O]CCc1ccccc1", "bond_dissociation_enthalpy_kcal_per_mol": 86.8}
{"substituent": "acetamido", "molecule": "CC(=O)NCOCC(C)C", "product": "CC(=O)NC[O] + [CH2]C(C)C", "bond_dissociation_enthalpy_kcal_per_mol": 86.8}
{"substituent": "chloro", "molecule": "CC(C)COCCl", "product": "[CH2]C(C)C + [O]CCl", "bond_dissociation_enthalpy_kcal_per_mol": 87.0}
{"substituent": "4-nitrophenyl", "molecule": "CC(C)COCc1ccc([N+](=O)[O-])cc1", "product": "[CH2]C(C)C + [O]Cc1ccc([N+](=O)[O-])cc1", "bond_dissociation_enthalpy_kcal_per_mol": 87.2}
{"substituent": "bromo", "molecule": "CC(C)COCBr", "product": "[CH2]C(C)C + [O]CBr", "bond_dissociation_enthalpy_kcal_per_mol": 87.3}
{"substituent": "difluoromethyl", "molecule": "CC(C)COCC(F)F", "product": "[CH2]C(C)C + [O]CC(F)F", "bond_dissociation_enthalpy_kcal_per_mol": 87.4}
{"substituent": "trifluoromethyl", "molecule": "CC(C)COCC(F)(F)F", "product": "[CH2]C(C)C + [O]CC(F)(F)F", "bond_dissociation_enthalpy_kcal_per_mol": 87.6}
{"substituent": "carboxy", "molecule": "CC(C)COCC(=O)O", "product": "[CH2]C(C)C + [O]CC(=O)O", "bond_dissociation_enthalpy_kcal_per_mol": 87.6}
{"substituent": "2-hydroxyethyl", "molecule": "CC(C)COCCCO", "product": "[CH2]C(C)C + [O]CCCO", "bond_dissociation_enthalpy_kcal_per_mol": 87.8}
{"substituent": "methoxycarbonyl", "molecule": "COC(=O)COCC(C)C", "product": "COC(=O)C[O] + [CH2]C(C)C", "bond_dissociation_enthalpy_kcal_per_mol": 88.3}
{"substituent": "methylsulfonyl", "molecule": "CC(C)COCS(C)(=O)=O", "product": "[CH2]C(C)C + CS(=O)(=O)C[O]", "bond_dissociation_enthalpy_kcal_per_mol": 89.6}